Computed positions (Å) and forces (eV/Å, ±0.009), one bond to hydrogen stretched or pressed. Atoms in the order of the SMILES, hydrogens last

molecule	bond	relaxed length (Å)	length (Å)	force on H, away from its neighbour (eV/Å)	energy above the relaxed shape (eV)
C[S@@](=O)c1ccc(Cc2ccccc2)cc1	C16–H30	1.083	1.406	-4.696	1.025

C[S@@](=O)c1ccc(Cc2ccccc2)cc1

30
positions, forces
C 0.290 3.965 2.302 -0.018 -0.023 0.042
S -0.438 4.423 0.722 -0.023 0.035 -0.004
O 0.564 5.272 0.037 0.004 -0.005 0.008
C -0.337 2.795 -0.013 -0.264 0.086 0.260
C 0.654 2.557 -0.951 -0.020 -0.092 -0.038
C 0.733 1.301 -1.548 -0.006 0.005 -0.006
C -0.169 0.292 -1.220 0.066 0.100 -0.007
C -0.090 -1.065 -1.874 -0.025 0.000 -0.003
C 0.001 -2.196 -0.879 0.002 0.001 -0.001
C -0.960 -3.202 -0.846 -0.017 -0.006 -0.013
C -0.870 -4.244 0.074 -0.035 -0.009 -0.004
C 0.186 -4.288 0.973 0.035 0.011 0.008
C 1.152 -3.284 0.949 -0.022 0.005 -0.011
C 1.057 -2.246 0.032 0.002 -0.026 0.012
C -1.165 0.560 -0.277 -0.329 -0.037 0.278
C -1.260 1.807 0.321 -2.861 0.758 2.590
H 1.287 3.572 2.114 0.014 0.001 -0.003
H -0.339 3.223 2.790 0.010 0.006 -0.021
H 0.340 4.872 2.899 0.001 0.004 -0.008
H 1.337 3.357 -1.205 -0.019 0.003 0.027
H 1.504 1.107 -2.283 0.010 -0.005 -0.007
H -0.969 -1.216 -2.504 0.007 0.000 0.003
H 0.779 -1.087 -2.536 -0.005 0.003 0.004
H -1.785 -3.173 -1.547 0.010 0.001 0.008
H -1.627 -5.016 0.087 0.011 0.005 -0.003
H 0.261 -5.096 1.687 -0.005 0.004 0.002
H 1.977 -3.311 1.647 0.013 -0.001 0.008
H 1.804 -1.463 0.023 0.011 0.011 0.002
H -1.868 -0.220 -0.010 0.030 0.009 -0.023
H -2.282 2.072 1.250 3.430 -0.843 -3.095